# Calculated heats of reaction (gas phase, 298.15 K, ±3 kJ/mol)

reaction                                                                                          ΔH (kJ/mol)  Gibbs energy of reaction (kJ/mol)
CC(C)C(C)CCC=O + methylamine (CN) = CN=CCCC(C)C(C)C + water (O)                                   -18          -11
CC(C)C(C)CCC=O + hydrogen cyanide (C#N) = CC(C)C(C)CCC(O)C#N                                      -55          -7
CC(C)C(C)CCC=O + methane (C) = formaldehyde (C=O) + CCCC(C)C(C)C                                  46           42
CC(C)C(C)CCC=O + methane (C) = isobutane (CC(C)C) + CCCCC=O                                       8            2
CC(C)C(C)CCCO = C=CCC(C)C(C)C + water (O)                                                         30           -15
CC(C)C(C)CCCO + chlorine (ClCl) = CC(C)C(CCl)CCCO + hydrogen chloride (Cl)                        -121         -115
CC(C)C(C)CCCO + methane (C) = isobutane (CC(C)C) + CCCCCO                                         7            0
CC(C)C(C)CCCO + chlorine (ClCl) = CC(C)C(C)C(Cl)CCO + hydrogen chloride (Cl)                      -138         -134
CC(C)C(C)CCCl + methane (C) = CCC(C)C(C)C + chloromethane (CCl)                                   22           16
CC(C)C(C)CCCl + chlorine (ClCl) = CC(C)C(C)C(Cl)CCl + hydrogen chloride (Cl)                      -122         -118
CC(C)C(C)CCCl = C=CC(C)C(C)C + hydrogen chloride (Cl)                                             58           12
CC(C)C(C)CCCl + methane (C) = CCC(C)C + CCCCl                                                     11           0
CC(C)C(C)CCS(C)(=O)=O + chlorine (ClCl) = CC(C)C(C)CC(Cl)S(C)(=O)=O + hydrogen chloride (Cl)      -112         -110
CC(C)C(C)CCS(C)(=O)=O + chlorine (ClCl) = CC(C)C(C)(Cl)CCS(C)(=O)=O + hydrogen chloride (Cl)      -137         -133
CC(C)C(C)CCS(C)(=O)=O + methane (C) = CCC(C)C(C)C + dimethyl sulfone (CS(C)(=O)=O)                16           8
CC(C)C(C)CCS(C)(=O)=O + methane (C) = CCC(C)C + CCCS(C)(=O)=O                                     12           -1
CC(C)C(C)CC[N+](=O)[O-] + chlorine (ClCl) = CC(C)C(C)(Cl)CC[N+](=O)[O-] + hydrogen chloride (Cl)  -134         -129
CC(C)C(C)CC[N+](=O)[O-] + methane (C) = CCC(C)C + CCC[N+](=O)[O-]                                 12           0
CC(C)C(C)CC[N+](=O)[O-] + 3 hydrogen ([H][H]) = CC(C)C(C)CCN + 2 water (O)                        -424         -410
CC(C)C(C)CC[N+](=O)[O-] + chlorine (ClCl) = CC(C)C(C)C(Cl)C[N+](=O)[O-] + hydrogen chloride (Cl)  -121         -119
CC(C)CCC(C)Br + ammonia (N) = CC(C)CCC(C)N + hydrogen bromide (Br)                                25           25
CC(C)CCC(C)Br + chlorine (ClCl) = CC(C)CCC(C)(Cl)Br + hydrogen chloride (Cl)                      -117         -114
CC(C)CCC(C)Br = C=CCCC(C)C + hydrogen bromide (Br)                                                83           37
CC(C)CCC(C)Br + methane (C) = propane (CCC) + CCCC(C)Br                                           17           7
CC(C)CCC(C)C(C)C + chlorine (ClCl) = CC(C)CCC(C)C(C)(C)Cl + hydrogen chloride (Cl)                -140         -135
CC(C)CCC(C)C(C)C + methane (C) = propane (CCC) + CCCC(C)C(C)C                                     18           9
CC(C)CCC(C)C(C)C + chlorine (ClCl) = CC(C)CCC(C)C(C)CCl + hydrogen chloride (Cl)                  -122         -119
CC(C)CCC(C)C(C)C + methane (C) = isobutane (CC(C)C) + CCC(C)C(C)C                                 10           4
CC(C)CCC(C)C(F)(F)F + chlorine (ClCl) = CC(CCC(C)(C)Cl)C(F)(F)F + hydrogen chloride (Cl)          -140         -137
CC(C)CCC(C)C(F)(F)F + methane (C) = CC(F)(F)F + CCCCC(C)C                                         13           3
CC(C)CCC(C)C(F)(F)F + methane (C) = CC(C)C(F)(F)F + CCC(C)C                                       9            -3
CC(C)CCC(C)C(F)(F)F + chlorine (ClCl) = CC(C)CCC(CCl)C(F)(F)F + hydrogen chloride (Cl)            -108         -106
CC(C)CCC(C)CN + chlorine (ClCl) = CC(C)CCC(C)C(N)Cl + hydrogen chloride (Cl)                      -154         -151
CC(C)CCC(C)CN + chlorine (ClCl) = CC(CN)CCC(C)CCl + hydrogen chloride (Cl)                        -123         -121
CC(C)CCC(C)CN + methane (C) = propane (CCC) + CCCC(C)CN                                           17           6
CC(C)CCC(C)N + methane (C) = ethane (CC) + CCCCC(C)N                                              18           13
CC(C)CCC(C)N + chlorine (ClCl) = CC(C)CCC(N)CCl + hydrogen chloride (Cl)                          -123         -121
CC(C)CCC(C)N + chlorine (ClCl) = CC(N)CC(Cl)C(C)C + hydrogen chloride (Cl)                        -134         -130
CC(C)CCC(C)N + methane (C) = isobutane (CC(C)C) + CCC(C)N                                         9            4
CC(C)CCC(C)N(C)C + methane (C) = ethane (CC) + CCCCC(C)N(C)C                                      18           12
CC(C)CCC(C)N(C)C + methane (C) = CC(C)N(C)C + CCC(C)C                                             13           2
CC(C)CCC(C)N(C)C + chlorine (ClCl) = CC(C)C(Cl)CC(C)N(C)C + hydrogen chloride (Cl)                -134         -131
CC(C)CCC(C)N(C)C + chlorine (ClCl) = CC(CCl)CCC(C)N(C)C + hydrogen chloride (Cl)                  -123         -120
CC(C)CCC(C)O + chlorine (ClCl) = CC(O)CCC(C)CCl + hydrogen chloride (Cl)                          -121         -118
CC(C)CCC(C)O = CC(=O)CCC(C)C + hydrogen ([H][H])                                                  55           17
CC(C)CCC(C)O + methane (C) = 2-propanol (CC(C)O) + CCC(C)C                                        11           2
CC(C)CCC(C)O = CC=CCC(C)C + water (O)                                                             39           -9